Conformers (calculated, isolated molecules, atoms numbered as in the SMILES, hydrogens last, ±0.1 kcal/mol)

**CC(=O)c1nnn(C(=O)Oc2ccn(C)n2)n1**

{"conformer": "1", "shape": "C1-C2-C4-N5 179°; N6-N7-C8-O9 180°; N7-C8-O10-C11 -180°; C8-O10-C11-C12 0°", "relative_energy_kcal_per_mol": 0.00}
{"conformer": "2", "shape": "C1-C2-C4-N5 0°; N6-N7-C8-O9 179°; N7-C8-O10-C11 179°; C8-O10-C11-C12 -1°", "relative_energy_kcal_per_mol": 0.09}
{"conformer": "3", "shape": "C1-C2-C4-N5 179°; N6-N7-C8-O9 1°; N7-C8-O10-C11 180°; C8-O10-C11-C12 1°", "relative_energy_kcal_per_mol": 0.12}
{"conformer": "4", "shape": "C1-C2-C4-N5 0°; N6-N7-C8-O9 0°; N7-C8-O10-C11 -180°; C8-O10-C11-C12 1°", "relative_energy_kcal_per_mol": 0.14}

**CC(=O)c1nnn(C(F)(F)F)c1[C@@H](O)C1([N+](=O)[O-])CCCCC1**

{"conformer": "1", "shape": "C1-C2-C4-N5 22°; N6-N7-C8-F9 -129°; N7-C12-C13-O14 128°; C12-C13-O14-H28 51°; C12-C13-C15-N16 -64°; C13 on C15 equatorial; N16 on C15 axial; hydrogen bond O14-H···O3 1.81 Å", "relative_energy_kcal_per_mol": 0.00}
{"conformer": "2", "shape": "C1-C2-C4-N5 10°; N6-N7-C8-F9 162°; N7-C12-C13-O14 138°; C12-C13-O14-H28 48°; C12-C13-C15-N16 56°; C13 on C15 equatorial; N16 on C15 axial; hydrogen bond O14-H···O3 1.74 Å", "relative_energy_kcal_per_mol": 0.03}
{"conformer": "3", "shape": "C1-C2-C4-N5 -2°; N6-N7-C8-F9 23°; N7-C12-C13-O14 -33°; C12-C13-O14-H28 168°; C12-C13-C15-N16 169°; C13 on C15 equatorial; N16 on C15 axial; hydrogen bond O14-H···O17 1.96 Å", "relative_energy_kcal_per_mol": 4.27}
{"conformer": "4", "shape": "C1-C2-C4-N5 21°; N6-N7-C8-F9 108°; N7-C12-C13-O14 127°; C12-C13-O14-H28 52°; C12-C13-C15-N16 -59°; hydrogen bond O14-H···O3 1.81 Å", "relative_energy_kcal_per_mol": 5.56}
{"conformer": "5", "shape": "C1-C2-C4-N5 10°; N6-N7-C8-F9 154°; N7-C12-C13-O14 138°; C12-C13-O14-H28 48°; C12-C13-C15-N16 65°; hydrogen bond O14-H···O3 1.75 Å", "relative_energy_kcal_per_mol": 5.99}

**CC(=O)c1nnn(C(F)(F)F)n1**

{"conformer": "1", "shape": "C1-C2-C4-N5 -5°; N6-N7-C8-F9 103°", "relative_energy_kcal_per_mol": 0.00}
{"conformer": "2", "shape": "C1-C2-C4-N5 -180°; N6-N7-C8-F9 0°", "relative_energy_kcal_per_mol": 0.36}

**CC(=O)c1nnn(/C=N\O)n1**

{"conformer": "1", "shape": "C1-C2-C4-N5 0°; N6-N7-C8-N9 -180°; C8-N9-O10-H16 0°; hydrogen bond O10-H···N11 1.84 Å", "relative_energy_kcal_per_mol": 0.00}
{"conformer": "2", "shape": "C1-C2-C4-N5 179°; N6-N7-C8-N9 0°; C8-N9-O10-H16 0°; hydrogen bond O10-H···N6 1.84 Å", "relative_energy_kcal_per_mol": 1.24}
{"conformer": "3", "shape": "C1-C2-C4-N5 0°; N6-N7-C8-N9 -1°; C8-N9-O10-H16 -180°", "relative_energy_kcal_per_mol": 1.39}
{"conformer": "4", "shape": "C1-C2-C4-N5 180°; N6-N7-C8-N9 180°; C8-N9-O10-H16 0°; hydrogen bond O10-H···N11 1.85 Å", "relative_energy_kcal_per_mol": 1.47}
{"conformer": "5", "shape": "C1-C2-C4-N5 -180°; N6-N7-C8-N9 180°; C8-N9-O10-H16 180°", "relative_energy_kcal_per_mol": 1.57}